# Bond dissociation enthalpy by substituent, computed (isolated molecules, 298.15 K, ±0.5 kcal/mol)

substituent: molecule, product, bond dissociation enthalpy (kcal/mol)
- methylsulfonyloxy: CS(=O)(=O)OCCCO, [CH2]COS(C)(=O)=O + [CH2]O, 90.8
- fluoromethyl: OCCCCF, [CH2]O + [CH2]CCF, 86.8
- 4-pyridyl: OCCCc1ccncc1, [CH2]O + [CH2]Cc1ccncc1, 87.7
- dimethoxyphosphoryloxy: COP(=O)(OC)OCCCO, [CH2]COP(=O)(OC)OC + [CH2]O, 92.3
- cyano: N#CCCCO, [CH2]CC#N + [CH2]O, 88.8
- cyclopropyl: OCCCC1CC1, [CH2]O + [CH2]CC1CC1, 86.3
- fluoro: OCCCF, [CH2]O + [CH2]CF, 87.9
- methoxymethyl: COCCCCO, [CH2]CCOC + [CH2]O, 88.4
- vinyl: C=CCCCO, [CH2]CC=C + [CH2]O, 87.0
- carbamoyl: NC(=O)CCCO, [CH2]CC(N)=O + [CH2]O, 88.6
- isopropyl: CC(C)CCCO, [CH2]CC(C)C + [CH2]O, 85.9
- formyl: O=CCCCO, [CH2]CC=O + [CH2]O, 87.0
- 2-thienyl: OCCCc1cccs1, [CH2]O + [CH2]Cc1cccs1, 87.6
- propargyl: C#CCCCCO, C#CCC[CH2] + [CH2]O, 86.8
- acetyl: CC(=O)CCCO, [CH2]CC(C)=O + [CH2]O, 88.0
- methylthio: CSCCCO, [CH2]CSC + [CH2]O, 86.9
- 4-(trifluoromethyl)phenyl: OCCCc1ccc(C(F)(F)F)cc1, [CH2]O + [CH2]Cc1ccc(C(F)(F)F)cc1, 87.7
- H: 1-propanol (CCCO), [CH2]C + [CH2]O, 85.8
- trimethylsilyl: C[Si](C)(C)CCCO, [CH2]C[Si](C)(C)C + [CH2]O, 83.8
- 2-furyl: OCCCc1ccco1, [CH2]O + [CH2]Cc1ccco1, 88.2

- mercapto: CC(C)CC(S)CO, CC(C)C[C](S)CO + [H], 93.3
- H: CC(C)CCCO, CC(C)C[CH]CO + [H], 98.8
- hydroxy: CC(C)CC(O)CO, CC(C)C[C](O)CO + [H], 93.1
- aminomethyl: CC(C)CC(CN)CO, CC(C)C[C](CN)CO + [H], 97.4
- carbamoyl: CC(C)CC(CO)C(N)=O, CC(C)C[C](CO)C(N)=O + [H], 94.0
- tert-butyl: CC(C)CC(CO)C(C)(C)C, CC(C)C[C](CO)C(C)(C)C + [H], 94.7
- 4-aminophenyl: CC(C)CC(CO)c1ccc(N)cc1, CC(C)C[C](CO)c1ccc(N)cc1 + [H], 87.7
- ethynyl: C#CC(CO)CC(C)C, C#C[C](CO)CC(C)C + [H], 88.4
- 4-fluorophenyl: CC(C)CC(CO)c1ccc(F)cc1, CC(C)C[C](CO)c1ccc(F)cc1 + [H], 88.1
- 2-hydroxyethyl: CC(C)CC(CO)CCO, CC(C)C[C](CO)CCO + [H], 95.3